Bond lengths and angles, calculated (gas phase, atoms numbered as in the SMILES, hydrogens last)

**NCC(=O)Cc1cccs1**

bond,length (Å)
N1-C2,1.445
C2-C3,1.519
C3=O4,1.210
C3-C5,1.519
C5-C6,1.502
C6:C7,1.369
C7:C8,1.422
C8:C9,1.366
C9:S10,1.711
S10:C6,1.718

angle,value (degrees)
N1-C2-C3,115.8
C2-C3-O4,122.1
C2-C3-C5,116.4
O4-C3-C5,121.6
C3-C5-C6,109.2
C5-C6-C7,127.5
C5-C6-S10,121.5
C7-C6-S10,110.9
C6-C7-C8,112.8
C7-C8-C9,112.5
C8-C9-S10,111.4
C9-S10-C6,92.4

**C[Si](C)(CNN)N(C(N)N)[C@@H](c1nn[nH]n1)C(F)F**

bond,length (Å)
C1-Si2,1.874
Si2-C3,1.863
Si2-C4,1.898
C4-N5,1.463
N5-N6,1.430
Si2-N7,1.749
N7-C8,1.468
C8-N9,1.446
C8-N10,1.446
N7-C11,1.448
C11-C12,1.500
C12:N13,1.355
N13:N14,1.309
N14:N15,1.316
N15:N16,1.322
C11-C17,1.529
C17-F18,1.359
C17-F19,1.359
N16:C12,1.327

angle,value (degrees)
C1-Si2-C3,106.6
C1-Si2-C4,105.9
C1-Si2-N7,106.3
C3-Si2-C4,110.7
C3-Si2-N7,115.9
C4-Si2-N7,110.8
Si2-C4-N5,112.7
C4-N5-N6,114.2
Si2-N7-C8,119.4
Si2-N7-C11,121.4
C8-N7-C11,117.7
N7-C8-N9,104.9
N7-C8-N10,116.0
N9-C8-N10,111.7

**c1[nH]nc2c1NCSCC2**

bond,length (Å)
C1:N2,1.355
N2:N3,1.339
N3:C4,1.333
C4:C5,1.417
C5-N6,1.404
N6-C7,1.451
C7-S8,1.805
S8-C9,1.806
C9-C10,1.525
C5:C1,1.379
C10-C4,1.493

angle,value (degrees)
N2-C1-C5,106.1
C1-N2-N3,113.1
N2-N3-C4,105.1
N3-C4-C5,110.7
N3-C4-C10,119.8
C5-C4-C10,129.4
C4-C5-N6,126.7
C4-C5-C1,105.0
N6-C5-C1,128.3
C5-N6-C7,115.6
N6-C7-S8,114.8
C7-S8-C9,100.8
S8-C9-C10,114.6
C9-C10-C4,114.1